**Geometry, computed (gas phase, Å, at the energy minimum)**

33
C9H13N5O5S
C -0.0575 -0.2406 -0.1872
C 0.3116 -2.9105 0.4889
O 0.8526 -3.5876 2.6465
C 3.5426 -0.5270 -0.7780
C -1.1811 -1.2702 -0.1513
C -0.0158 2.0052 -0.9781
H -0.0026 0.2888 0.7692
H 1.5260 -1.6698 1.4688
O -0.9107 -2.2975 0.7924
C 1.2637 -0.9521 -0.4278
H 3.4714 -0.7886 -1.8363
N -2.4586 3.8384 1.8884
C -2.3410 2.7243 -0.2188
O -0.3577 0.6491 -1.2504
H -1.3044 -1.6973 -1.1536
N 1.4382 -2.0468 0.5283
H -2.2490 1.2742 -2.0087
C -0.9682 2.6275 0.0045
H 1.2445 -1.3907 -1.4359
N -1.1558 3.6922 2.0524
H -2.1173 -0.8072 0.1482
H 3.8564 -1.4011 -0.2098
H -4.1151 3.5171 0.7288
S -3.1846 2.1621 -1.6458
N 0.4686 -3.9637 1.5537
N -0.4203 3.0991 1.1292
O 0.1802 -5.1043 1.2393
H -0.0851 2.5229 -1.9351
C -3.0450 3.3679 0.7892
H 0.9980 2.0839 -0.5912
H 4.2620 0.2746 -0.6497
H 0.2586 -3.4406 -0.4630
O 2.2956 -0.0316 -0.3072
SMILES: CO[C@H]1N[C@@H]([N+](=O)[O-])OC[C@@H]1OCc1nnncc1S

47
C17H23N3O4
C 0.7487 -2.9892 -3.6020
C 1.6070 -2.0726 -4.4746
H 5.6424 -2.5303 -2.5582
H -4.5855 0.2393 2.1347
C -1.3773 2.4566 4.4601
C -3.7620 0.9215 1.9254
O 3.2066 -2.1365 -1.7157
H -3.0507 0.0428 0.0903
H 2.4489 -2.5826 -4.9378
O -0.0209 2.6419 1.7433
H -2.4659 3.5176 2.8807
C 0.9466 0.0847 -1.6399
O 1.8790 0.8651 -1.5318
H -1.2162 0.5689 5.6059
C -1.2217 2.0571 1.9713
H 0.0560 -3.5965 -4.1796
C -0.2820 1.0050 0.2506
H -0.9039 -0.5193 -0.9748
N -0.1256 0.0842 -0.7849
N -2.7199 0.4542 4.1355
C 0.5504 1.9905 0.6781
C 2.0500 -0.9823 -3.4950
H -2.6690 1.5038 5.9334
C -2.6799 0.2118 1.1048
H 1.5116 2.3298 0.3520
H 1.0076 -1.6140 -5.2605
H -4.0616 1.9795 3.7608
H 1.3884 -3.6493 -3.0198
C -2.0863 2.5148 3.0878
H -2.0583 -0.1118 3.6140
H -1.5729 3.3567 5.0404
H -0.0712 -2.4482 -1.6576
H -0.2996 2.3786 4.3304
C -1.4433 1.0481 1.0938
C 5.5851 -1.4453 -2.5891
C -1.9722 1.2040 5.1502
C 3.2595 -1.4414 -2.6979
H 6.4073 -1.0320 -3.1613
H -0.9688 -1.7671 -3.0320
C 0.0263 -2.0240 -2.6582
H 5.5875 -1.0577 -1.5741
H -4.1596 1.7503 1.3364
H -2.4750 -0.7791 1.5227
H 2.2939 -0.0427 -3.9828
N 0.8886 -0.8439 -2.6439
C -3.2369 1.4873 3.2379
O 4.3951 -1.0280 -3.2688
SMILES: COC(=O)[C@H]1CCCN1C(=O)Nc1coc2c1CC[C@H]1NCC[C@@H]21

47
C17H23N3O4
C 2.6952 0.1820 -1.1398
H 2.3193 -3.4998 -0.0103
N -0.6027 0.9581 -0.0572
H 0.5290 -2.0842 -0.7209
H 6.4195 -2.0483 -2.2487
C -3.5469 3.0473 0.5232
C -3.3875 -0.5416 4.0993
N -2.6197 1.9148 0.5722
O -3.7904 0.0652 2.8615
H 4.1026 -0.5479 -3.4398
O -1.9282 -0.7706 1.9390
C -1.3740 2.0874 -0.0038
H 5.3116 -2.5509 -3.5228
H -3.0002 0.0051 -0.2468
C 1.5336 -0.2094 -0.5599
O -1.0103 3.1734 -0.4213
H -4.1642 -0.2886 4.8107
N 4.6092 -2.8537 -1.5144
C -2.9425 -0.1146 1.8519
H -3.1750 3.8633 1.1366
O 2.6629 1.4890 -1.4859
H 5.4821 0.1147 -2.5661
H -5.0704 1.0346 -0.5886
C 1.2677 -1.6036 -0.0719
C 3.8777 -0.6879 -1.3023
H -3.6404 3.4139 -0.5018
C 1.4250 1.9632 -1.1225
H -5.4584 0.3286 0.9837
H 1.2132 2.9907 -1.3341
H -4.8489 2.4120 2.1187
C 4.7354 -0.6753 -2.5614
H -2.4276 -0.1413 4.4133
H 4.4420 -3.8011 -1.8218
H 0.8297 -1.5878 0.9285
C 0.7014 0.9602 -0.5549
H -5.7185 3.0011 0.6964
C -4.8020 1.0241 0.4678
C -4.8470 2.4433 1.0302
H -3.3066 -1.6180 3.9794
C 5.3696 -2.0881 -2.5353
H -0.8648 0.1674 0.5153
H 2.6891 -2.2152 -2.1798
C 3.3659 -2.1229 -1.3126
C -3.3282 0.6314 0.5846
C 2.5643 -2.4379 -0.0645
H 4.5387 -0.5874 -0.4345
H 3.1696 -2.1950 0.8113
SMILES: COC(=O)[C@H]1CCCN1C(=O)Nc1coc2c1CC[C@@H]1NCC[C@@H]21

25
C10H12N2O
H -3.4798 -0.8633 0.5552
H -1.4960 -0.6637 1.9923
H -0.1309 1.7429 1.6851
H 0.5158 3.4515 1.4277
H -4.2984 -1.3665 -1.6613
C -0.0886 -0.6679 0.3753
H -0.9588 -0.9038 -2.9028
H 0.8247 -0.3367 2.2797
C -2.3613 -0.9056 -1.2766
C 0.6777 2.3852 1.3671
H -3.3196 -1.3788 -2.9995
O 4.0885 0.9947 -0.1318
C 1.1340 -0.5656 1.2585
C 1.8303 1.8990 0.8936
C 2.1203 0.4692 0.7929
C -1.0793 -0.8560 -1.8279
N 3.2118 -0.0106 0.3075
H 2.6069 2.5714 0.5630
N -3.4902 -0.9583 -2.1010
C 0.0361 -0.7408 -1.0113
H 1.0215 -0.7056 -1.4584
C -1.3691 -0.7170 0.9178
H 1.6600 -1.5202 1.2824
C -2.4937 -0.8335 0.1095
H 4.8379 0.4801 -0.4372
SMILES: C=C/C(Cc1ccc(N)cc1)=N\O

20
C7H7F3O3
C 0.1074 0.0045 -0.9860
O 0.6252 -0.0555 -2.0691
F -4.1154 0.7302 -2.7383
C -1.9431 0.3579 -2.0166
C 2.1061 -0.3534 0.3689
C -3.3817 0.5930 -1.6307
H 1.3760 -1.1745 3.0083
O -1.2153 0.2143 -0.8074
C 2.8791 -0.5090 1.6286
C 0.7886 -0.1349 0.3199
H 2.8735 -0.5657 3.7487
H 2.6781 -0.4283 -0.5472
F -3.8816 -0.4242 -0.9305
C 2.1578 -0.4181 2.9470
F -3.5274 1.6987 -0.9022
H 1.6837 0.5572 3.0545
O 4.0758 -0.7049 1.5634
H -1.8775 -0.5428 -2.6227
H 0.1736 -0.0520 1.2040
H -1.5829 1.2075 -2.5924
SMILES: CC(=O)/C=C/C(=O)OCC(F)(F)F

20
C7H7F3O3
H -1.1271 -0.9913 -1.9911
C -1.7262 0.9372 -1.3811
F 3.1003 -2.4748 1.8045
H -0.8466 3.6795 0.5732
O -2.8683 2.1865 0.2328
F 2.7367 -2.8692 -0.2850
C -0.3850 -0.5604 0.0213
H 0.6837 -3.2759 1.2347
C -0.6562 2.9712 -0.2273
H -0.5245 3.5073 -1.1689
C 0.9085 -2.2284 1.0595
H 0.2538 2.4094 -0.0302
C -1.8245 2.0397 -0.3602
C 2.3811 -2.0993 0.7440
H -2.2649 1.1252 -2.3024
F 2.7122 -0.8446 0.4401
H 0.6824 -1.6268 1.9355
O 0.1512 -1.8050 -0.0610
O -0.2795 0.1543 0.9830
C -1.1071 -0.2346 -1.2214
SMILES: CC(=O)/C=C\C(=O)OCC(F)(F)F